Computed positions (Å), displacements from the relaxed shape (Å), forces (kJ/mol/Å, ±0.9) and work on the way back, half of force times distance (kJ/mol), distorted molecules. Atoms in the order of the SMILES, hydrogens last

C=C/C=C(\C(=O)[N+](=O)[O-])C1CCC1

atom	x (Å)	y (Å)	z (Å)	dx (Å)	dy (Å)	dz (Å)	Fx (kJ/mol/Å)	Fy (kJ/mol/Å)	Fz (kJ/mol/Å)	work (kJ/mol)
C1	-1.495	-2.118	-3.084	0.020	-0.033	-0.053	-62.0	60.7	110.1	4.5
C2	-1.521	-1.068	-2.211	0.046	-0.044	0.002	-196.6	97.4	-111.8	6.8
C3	-0.466	-0.784	-1.268	0.026	-0.027	0.010	-38.8	57.8	20.4	1.2
C4	-0.384	0.246	-0.363	-0.016	-0.019	0.038	47.1	-74.4	-40.5	0.4
C5	-1.468	1.253	-0.249	-0.029	-0.012	0.032	302.5	-7.2	13.4	4.1
O6	-2.548	1.259	-0.672	0.024	0.014	-0.026	-266.5	-7.8	-74.6	2.3
N7	-1.012	2.552	0.462	-0.026	0.000	0.031	584.9	-104.4	-686.4	18.2
O8	-0.005	3.150	-0.116	0.099	-0.033	0.015	-245.9	-131.6	120.8	9.1
O9	-1.536	2.856	1.407	0.025	0.001	-0.051	-346.6	230.3	607.1	19.7
C10	0.852	0.359	0.505	0.006	-0.051	0.036	-64.0	349.8	-247.4	13.6
C11	0.706	0.475	1.993	0.020	-0.112	-0.013	-276.4	625.0	128.3	38.6
C12	1.893	-0.265	2.152	-0.063	0.009	-0.021	580.5	-150.7	157.3	20.6
C13	1.691	-0.804	0.746	-0.021	0.031	-0.011	108.8	-262.5	11.0	5.3
H14	-0.692	-2.835	-3.032	-0.014	-0.064	-0.025	13.0	-11.0	-17.3	-0.5
H15	-2.376	-2.348	-3.696	-0.070	-0.061	0.040	63.1	23.1	10.1	2.7
H16	-2.413	-0.327	-2.270	-0.002	0.026	-0.030	162.3	-147.1	20.0	2.4
H17	0.349	-1.492	-1.334	0.018	-0.028	-0.023	28.0	6.5	24.9	0.1
H18	1.497	1.265	0.137	0.019	0.050	0.047	-112.0	-153.4	53.4	3.6
H19	0.704	1.626	2.377	0.008	0.028	-0.027	-7.4	-257.9	-56.3	2.9
H20	-0.197	0.042	2.351	0.002	-0.022	-0.015	-64.6	-63.5	37.9	-0.3
H21	2.035	-0.960	2.994	0.057	0.022	-0.004	-36.6	5.2	-32.4	0.9
H22	2.886	0.363	2.189	0.037	0.018	-0.018	-192.8	-72.8	-18.6	4.1
H23	1.071	-1.696	0.795	-0.024	0.038	-0.006	-9.7	-24.2	3.5	0.4
H24	2.547	-1.042	0.138	-0.024	-0.024	0.022	29.6	12.4	-32.9	0.9

Sum of the work: 161.5 kJ/mol. Energy above the relaxed shape: 158.6 kJ/mol

C=C[C@@H](CC(=O)O)C[C@H](O)C=C

atom	x (Å)	y (Å)	z (Å)	dx (Å)	dy (Å)	dz (Å)	Fx (kJ/mol/Å)	Fy (kJ/mol/Å)	Fz (kJ/mol/Å)	work (kJ/mol)
C1	2.685	-2.243	0.393	0.014	0.010	0.049	282.6	-94.8	-112.1	1.2
C2	1.507	-1.752	0.692	0.038	0.026	0.027	-218.1	47.9	-48.0	4.2
C3	0.656	-0.910	-0.277	0.003	-0.020	-0.046	-175.3	-8.7	358.8	8.4
C4	-0.714	-1.581	-0.634	-0.055	-0.018	0.008	429.4	144.1	-350.4	14.5
C5	-1.513	-1.781	0.476	0.131	0.026	0.011	-672.0	-314.0	-23.5	48.2
O6	-1.531	-1.607	1.629	-0.029	-0.058	-0.004	173.9	124.8	255.1	6.7
O7	-2.745	-2.440	-0.016	0.029	-0.064	-0.009	48.1	53.3	68.7	1.3
C8	0.409	0.470	0.403	-0.057	-0.014	-0.024	250.1	-153.6	125.2	7.6
C9	-0.438	1.376	-0.310	0.039	-0.035	0.017	-276.5	275.1	-56.8	10.7
O10	-0.018	1.530	-1.671	0.005	0.053	-0.001	348.8	-359.9	308.0	8.8
C11	-0.538	2.765	0.431	0.002	0.011	0.092	258.9	13.2	-459.4	20.8
C12	0.027	3.874	-0.167	0.076	-0.007	0.005	-275.0	-77.2	489.1	9.0
H13	3.270	-2.956	1.024	0.044	-0.072	0.002	-76.5	84.3	-23.1	4.7
H14	3.255	-2.006	-0.572	0.123	0.011	0.036	-118.1	-20.0	125.1	5.1
H15	0.972	-1.971	1.616	-0.058	0.050	-0.010	43.1	-15.4	-0.2	1.6
H16	1.181	-0.790	-1.130	-0.030	-0.051	0.025	154.8	54.2	-274.2	7.1
H17	-1.191	-0.992	-1.472	-0.025	-0.017	-0.063	10.3	-43.8	121.0	3.6
H18	-0.440	-2.511	-1.145	0.011	0.021	-0.045	-48.0	-20.6	41.4	1.4
H19	-3.361	-2.530	0.761	-0.013	-0.021	0.003	116.0	21.1	-96.3	1.1
H20	0.064	0.338	1.461	-0.024	-0.023	0.020	13.5	6.7	-93.9	1.2
H21	1.397	0.946	0.460	-0.044	-0.022	-0.031	-1.1	-9.3	18.8	0.2
H22	-1.478	0.991	-0.292	0.010	0.008	0.011	19.6	3.4	-21.7	0.0
H23	-0.583	2.072	-2.069	-0.007	-0.034	0.069	-344.6	330.9	-241.8	12.8
H24	-1.023	2.743	1.332	-0.007	-0.018	0.018	-94.5	25.6	209.6	-2.0
H25	0.453	3.876	-1.079	0.005	-0.019	0.052	138.1	-20.4	-266.8	6.4
H26	-0.042	4.820	0.397	0.080	0.006	0.029	12.3	-47.0	-52.9	0.4

Sum of the work: 185.0 kJ/mol. Energy above the relaxed shape: 185.1 kJ/mol